# Electron affinities of radicals (computed, gas phase, 298.15 K, from a machine-learned potential, ±3 kJ/mol)

radical: anion; electron affinity (kJ/mol)
[CH2]S(=O)(=O)C(Br)COC(F)(F)F: [CH2-]S(=O)(=O)C(Br)COC(F)(F)F; 288.1
O=C1C=C(c2ccc(F)cc2)[N]C(=O)N1: O=c1cc(-c2ccc(F)cc2)[n-]c(=O)[nH]1; 352.9
O=C1C=C(c2ccc(F)cc2)NC(=O)[N]1: O=c1cc(-c2ccc(F)cc2)[nH]c(=O)[n-]1; 384.8